Calculated deprotonation enthalpies (isolated molecules, 298.15 K, machine-learned potential, ±0.5 kcal/mol)

CC(=O)C1(CO)CN1:

ion formed	atom	deprotonation enthalpy (kcal/mol)
[CH2-]C(=O)C1(CO)CN1	C	355.1
CC(=O)C1(C[O-])CN1	O	362.7

CC(=O)C1(NC=O)CC1:

ion formed	atom	deprotonation enthalpy (kcal/mol)
CC(=O)C1([N-]C=O)CC1	N	348.2
[CH2-]C(=O)C1(NC=O)CC1	C	358.7

CC(=O)C1(O)CCON1:

ion formed	atom	deprotonation enthalpy (kcal/mol)
CC(=O)C1([O-])CCON1	O	353.1
[CH2-]C(=O)C1(O)CCON1	C	354.3
CC(=O)C1(O)CCO[N-]1	N	363.6

CC(=O)C1(O)SCC1O:

ion formed	atom	deprotonation enthalpy (kcal/mol)
[CH2-]C(=O)C1(O)SCC1O	C	347.4

CC(=O)C1CC(F)C1:

ion formed	atom	deprotonation enthalpy (kcal/mol)
[CH2-]C(=O)C1CC(F)C1	C	360.6
CC(=O)[C-]1CC(F)C1	C	364.5

CC(=O)C1CCCN1:

ion formed	atom	deprotonation enthalpy (kcal/mol)
[CH2-]C(=O)C1CCCN1	C	362.5
CC(=O)[C-]1CCCN1	C	368.3
CC(=O)C1CCC[N-]1	N	379.9

CC(=O)C1CCCN1C:

ion formed	atom	deprotonation enthalpy (kcal/mol)
[CH2-]C(=O)C1CCCN1C	C	366.1
CC(=O)[C-]1CCCN1C	C	369.1